Calculated dissociation curves (gas phase, molecules kept rigid in the shapes that they have in contact, zero with the same shapes far apart, ±0.4 kJ/mol):

**CS[C@@H]1C=C1[SiH3] and c1ccncc1 (pyridine), Si···N**

distance (Å)	interaction energy (kJ/mol)
2.61	-16.2
2.81	-23.6
3.01	-25.5
3.21	-24.5
3.41	-22.1
3.71	-18.1
4.01	-14.3
4.51	-9.6
5.01	-6.5
6.01	-3.1
7.01	-1.6
9.01	-0.6

**N[C@@H]1CC1=O and C1CCOC1 (tetrahydrofuran), H···O**

distance (Å)	interaction energy (kJ/mol)
1.63	-13.3
1.83	-29.0
2.03	-32.5
2.23	-30.6
2.43	-26.8
2.73	-20.7
3.03	-15.5
3.53	-9.5
4.03	-5.9
5.03	-2.5
6.03	-1.2
8.03	-0.4